Calculated positions (pm) and forces (nN, ±0.014), distorted molecules. Atoms in the order of the SMILES, hydrogens last

CC(C)CC(=O)[C@@H](O)c1ccc(C#N)cc1

Energy above the relaxed shape: 1670 zJ

atom  x (pm)  y (pm)  z (pm)  Fx (nN)  Fy (nN)  Fz (nN)
C1    -113.0  186.8   14.5    -0.845   -8.972   -13.524
C2    -34.4   201.1   -127.8  -1.568   9.602    7.448
C3    -126.6  239.0   -223.1  -12.748  -0.521   -11.161
C4    45.7    100.9   -175.2  5.933    -11.141  1.988
C5    169.1   73.2    -75.4   -5.028   -3.946   -6.333
O6    241.8   156.6   -36.6   2.115    4.409    1.903
C7    206.8   -72.5   -49.5   -1.928   -2.590   1.756
O8    321.0   -62.8   22.0    4.463    0.805    1.287
C9    98.6    -133.1  55.3    4.998    1.947    -8.173
C10   7.6     -217.9  9.7     -7.996   -5.636   -13.929
C11   -117.0  -262.4  54.9    36.572   32.086   29.167
C12   -94.7   -227.7  198.7   -11.158  -3.274   1.675
C13   -208.5  -264.8  293.7   -1.801   -2.446   -0.312
N14   -301.5  -311.7  350.6   3.575    2.149    -1.840
C15   -8.0    -145.7  258.9   6.609    3.559    -1.117
C16   100.0   -93.1   178.3   -11.430  -6.838   2.295
H17   -169.4  94.3    -0.1    0.015    0.053    1.035
H18   -36.0   179.0   66.3    9.791    -1.719   9.465
H19   -169.2  260.5   35.0    -6.176   8.633    1.898
H20   28.5    295.5   -111.8  -0.410   -1.827   0.010
H21   -104.2  260.1   -338.4  0.827    -0.423   4.090
H22   -210.5  146.0   -246.6  3.498    2.900    1.239
H23   -205.0  314.5   -198.2  1.737    -0.153   0.334
H24   94.7    123.2   -270.0  -0.377   -0.130   -0.189
H25   -10.5   -6.0    -180.2  1.753    3.812    -0.393
H26   218.7   -145.0  -141.1  -0.897   2.619    2.230
H27   347.7   34.1    24.6    -0.706   -2.368   -0.208
H28   1.6     -247.5  -114.0  1.991    1.643    4.851
H29   -164.5  -311.3  18.7    -29.047  -29.003  -20.934
H30   0.6     -112.0  361.6   -1.586   -1.133   0.161
H31   170.9   -42.5   210.2   9.820    7.904    5.280

CC(C)(C)[C@@H](NF)C(=O)O

Energy above the relaxed shape: 1506 zJ

atom  x (pm)  y (pm)  z (pm)  Fx (nN)  Fy (nN)  Fz (nN)
C1    7.2     81.8    -118.9  -3.436   -0.504   -18.076
C2    62.6    -6.3    -17.9   -9.648   35.120   8.288
C3    90.3    -116.3  -53.9   14.336   -37.149  -8.163
C4    171.7   92.1    26.9    3.954    4.180    3.513
C5    -52.8   5.5     77.9    4.071    -4.870   10.297
N6    -116.4  140.2   110.7   9.196    -2.977   -5.491
F7    -171.6  128.8   228.4   -4.014   -0.719   4.410
C8    -149.6  -110.5  52.6    -8.221   16.675   -9.117
O9    -250.8  -74.9   -20.8   4.869    -3.061   2.738
O10   -148.5  -211.1  117.4   8.243    -5.142   9.110
H11   -8.0    189.9   -135.2  -0.497   -0.541   3.415
H12   81.8    84.8    -217.1  -1.853   -1.129   3.149
H13   -93.3   25.7    -186.3  4.176    2.592    3.578
H14   147.2   -188.5  47.6    -3.254   2.810    -3.709
H15   23.8    -201.0  -114.3  1.880    4.384    2.690
H16   191.5   -117.1  -107.7  -2.341   -0.004   -0.143
H17   213.5   43.7    116.3   0.788    0.576    0.071
H18   263.3   123.6   -42.7   -3.578   -2.206   1.440
H19   133.8   203.0   65.7    0.645    -5.128   -1.690
H20   13.2    -34.1   175.8   -3.460   1.971    -2.282
H21   -175.2  136.8   33.1    -4.955   1.159    -1.241
H22   -209.3  -267.7  88.6    -6.901   -6.036   -2.785